# Computed heats of reaction (gas phase, 298.15 K, ±2 kJ/mol)

reaction: heat of reaction (kJ/mol); Gibbs energy of reaction (kJ/mol)
CNC(=O)CC1CO1 + C ⇌ CCC1CO1 + CNC=O: 40; 30
CNC(=O)CC1CO1 + ClCl ⇌ O=C(CC1CO1)NCCl + Cl: -125; -120
CNC(=O)CC1CO1 + O ⇌ CNC(=O)CC(O)CO: -106; -59
CNC(=O)CC1CO1 + C ⇌ CC1CO1 + CNC(C)=O: 15; 3
COCC=C=CF + BrBr ⇌ COCC(Br)C(Br)=CF: -173; -123
COCC=C=CF + O ⇌ COCC(O)C=CF: -114; -65
COCC=C=CF + BrBr ⇌ COCC=C(Br)C(F)Br: -170; -122
COCC=C=CF + C=CC=C ⇌ COCC1CC=CCC1=CF: -236; -173
CC1CC=CCC1 + Cl ⇌ CC1CCC(Cl)CC1: -69; -23
CC1CC=CCC1 + ClCl ⇌ CC1(Cl)CC=CCC1 + Cl: -141; -137
CC1CC=CCC1 + Br ⇌ CC1CCC(Br)CC1: -77; -31
CC1CC=CCC1 + O ⇌ CC1CCCC(O)C1: -44; 4
COCCC=N + C ⇌ CCC=N + COC: 24; 20
COCCC=N + ClCl ⇌ COC(Cl)CC=N + Cl: -143; -140
COCCC=N + [H][H] ⇌ COCCCN: -94; -57
COCCC=N + ClCl ⇌ COCC(Cl)C=N + Cl: -119; -115
C=CC(OC#N)B(O)O + BrBr ⇌ N#COC(B(O)O)C(Br)CBr: -119; -67
C=CC(OC#N)B(O)O + O ⇌ N#COC(CCO)B(O)O: -51; 0
C=CC(OC#N)B(O)O + C ⇌ C=CC + N#COCB(O)O: 19; 12
C=CC(OC#N)B(O)O + C ⇌ C=C + CC(OC#N)B(O)O: 13; 10
C=CC1COOO1 + [H][H] ⇌ CCC1COOO1: -133; -95
C=CC1COOO1 + Cl ⇌ ClCCC1COOO1: -64; -19
C=CC1COOO1 + Br ⇌ BrCCC1COOO1: -71; -25
C=CC1COOO1 + Cl ⇌ CC(Cl)C1COOO1: -75; -29